Relaxed molecules, calculated positions (Å). Atoms in the order of the SMILES, hydrogens last

CS[C@H]1C[C@@H]1OC(C)=O

atom  x (Å)  y (Å)  z (Å)
C1    0.60   -2.55  1.17
S2    -1.16  -2.17  1.33
C3    -1.27  -0.85  0.16
C4    -2.25  0.27   0.45
C5    -0.79  0.52   0.56
O6    -0.26  1.34   -0.46
C7    1.08   1.23   -0.62
C8    1.55   2.13   -1.73
O9    1.77   0.52   0.05
H10   0.82   -2.94  0.18
H11   1.19   -1.66  1.36
H12   0.82   -3.31  1.91
H13   -1.14  -1.11  -0.88
H14   -2.82  0.21   1.37
H15   -2.76  0.69   -0.40
H16   -0.33  0.64   1.52
H17   1.03   1.87   -2.65
H18   1.31   3.16   -1.49
H19   2.62   2.01   -1.85

Angles: C1–S2–C3 99°, S2–C3–C4 118°, S2–C3–C5 119°, C4–C3–C5 59°, C3–C4–C5 60°, C3–C5–C4 61°, C3–C5–O6 117°, C4–C5–O6 114°, C5–O6–C7 114°, O6–C7–C8 110°, O6–C7–O9 124°, C8–C7–O9 126°

COP(=O)(/C=C\CC=O)OC

atom  x (Å)  y (Å)  z (Å)
C1    -1.63  3.03   0.31
O2    -0.44  2.29   0.63
P3    -0.37  0.78   0.20
O4    -0.64  0.48   -1.21
C5    1.24   0.32   0.79
C6    2.13   -0.41  0.12
C7    1.98   -0.94  -1.27
C8    1.35   -2.32  -1.32
O9    0.89   -2.91  -0.38
O10   -1.40  0.12   1.21
C11   -1.79  -1.24  0.97
H12   -1.88  2.90   -0.74
H13   -2.46  2.69   0.93
H14   -1.41  4.07   0.52
H15   1.47   0.63   1.81
H16   3.05   -0.69  0.63
H17   1.33   -0.30  -1.87
H18   2.94   -1.00  -1.77
H19   1.32   -2.76  -2.33
H20   -2.50  -1.50  1.76
H21   -0.92  -1.90  1.02
H22   -2.26  -1.33  0.00

Angles: C1–O2–P3 118°, O2–P3–O4 117°, O2–P3–C5 101°, O2–P3–O10 101°, O4–P3–C5 116°, O4–P3–O10 114°, C5–P3–O10 106°, P3–C5–C6 126°, C5–C6–C7 127°, C6–C7–C8 113°, C7–C8–O9 125°, P3–O10–C11 118°

CN(C)[C@H]1CC[C@@H](c2ccco2)C1=O

atom  x (Å)  y (Å)  z (Å)
C1    -1.88  0.59   -1.15
N2    -1.92  -0.85  -0.92
C3    -3.19  -1.24  -0.32
C4    -0.77  -1.35  -0.19
C5    0.53   -1.44  -0.98
C6    1.60   -1.56  0.11
C7    1.16   -0.55  1.17
C8    1.59   0.84   0.85
C9    0.97   2.05   0.85
C10   1.94   3.02   0.45
C11   3.08   2.32   0.22
O12   2.89   1.00   0.46
C13   -0.37  -0.60  1.09
O14   -1.13  -0.10  1.88
H15   -2.04  1.17   -0.24
H16   -2.66  0.85   -1.87
H17   -0.92  0.88   -1.58
H18   -3.22  -2.32  -0.21
H19   -3.99  -0.94  -0.99
H20   -3.36  -0.77  0.65
H21   -1.02  -2.37  0.14
H22   0.68   -0.52  -1.55
H23   0.53   -2.27  -1.68
H24   2.61   -1.36  -0.26
H25   1.58   -2.56  0.53
H26   1.48   -0.81  2.18
H27   -0.06  2.22   1.13
H28   1.81   4.08   0.33
H29   4.07   2.60   -0.09

Angles: C1–N2–C3 111°, C1–N2–C4 113°, C3–N2–C4 113°, N2–C4–C5 116°, N2–C4–C13 117°, C5–C4–C13 104°, C4–C5–C6 103°, C5–C6–C7 104°, C6–C7–C8 113°, C6–C7–C13 103°, C8–C7–C13 108°, C7–C8–C9 134°, C7–C8–O12 116°, C9–C8–O12 109°, C8–C9–C10 107°, C9–C10–C11 106°, C10–C11–O12 111°, C8–O12–C11 107°, C4–C13–C7 109°, C4–C13–O14 126°, C7–C13–O14 126°

N#CC/C=C\C(=O)Cc1ccc(N)cc1

atom  x (Å)  y (Å)  z (Å)
N1    0.87   5.83   -1.27
C2    0.91   4.70   -1.52
C3    0.95   3.27   -1.83
C4    -0.34  2.59   -1.44
C5    -0.55  1.27   -1.45
C6    0.47   0.27   -1.86
O7    1.56   0.59   -2.30
C8    0.08   -1.19  -1.69
C9    -0.10  -1.50  -0.22
C10   0.99   -1.40  0.65
C11   0.85   -1.66  2.00
C12   -0.39  -2.03  2.53
N13   -0.52  -2.36  3.88
C14   -1.48  -2.13  1.67
C15   -1.33  -1.86  0.31
H16   1.79   2.81   -1.32
H17   1.15   3.14   -2.89
H18   -1.15  3.23   -1.13
H19   -1.51  0.89   -1.14
H20   -0.86  -1.37  -2.21
H21   0.86   -1.79  -2.14
H22   1.96   -1.11  0.26
H23   1.71   -1.59  2.66
H24   -1.45  -2.26  4.25
H25   0.17   -1.93  4.48
H26   -2.44  -2.43  2.06
H27   -2.19  -1.95  -0.34

Angles: N1–C2–C3 180°, C2–C3–C4 111°, C3–C4–C5 125°, C4–C5–C6 124°, C5–C6–O7 122°, C5–C6–C8 116°, O7–C6–C8 121°, C6–C8–C9 110°, C8–C9–C10 120°, C8–C9–C15 122°, C10–C9–C15 118°, C9–C10–C11 121°, C10–C11–C12 121°, C11–C12–N13 121°, C11–C12–C14 119°, N13–C12–C14 121°, C12–C14–C15 120°, C9–C15–C14 121°